# Computed bonds broken and formed (gas phase, 298.15 K, bond dissociation enthalpies in kJ/mol, from a machine-learned potential, ±2 kJ/mol)

CSCNc1cccc(C#N)c1 + ClCl (chlorine) → Cl (hydrogen chloride) + CSC(Cl)Nc1cccc(C#N)c1: ΔH -126.3 kJ/mol
  broken: H-C in CSCNc1cccc(C#N)c1 370.3, Cl-Cl in ClCl (chlorine) 242.0
  formed: H-Cl in Cl (hydrogen chloride) 431.1, C-Cl in CSC(Cl)Nc1cccc(C#N)c1 307.5

N#CC=C=O + OO (hydrogen peroxide) → N#CO + O=C=CO: ΔH -135.2 kJ/mol
  broken: C-C in N#CC=C=O 511.6, O-O in OO (hydrogen peroxide) 209.5
  formed: C-O in N#CO 491.9, C-O in O=C=CO 364.4